Enthalpies of homolysis (computed, isolated molecules, 298.15 K, machine-learned potential, ±2 kJ/mol)

C=CC(C)OS(C)(=O)=O:

| bond | radicals formed | enthalpy of homolysis (kJ/mol) |
| --- | --- | --- |
| C-H | [CH]=CC(C)OS(C)(=O)=O + hydrogen atom, [H] | 468 |
| C-H | C=[C]C(C)OS(C)(=O)=O + hydrogen atom, [H] | 460 |
| C-H | [CH2]S(=O)(=O)OC(C)C=C + hydrogen atom, [H] | 440 |
| C-H | [CH2]C(C=C)OS(C)(=O)=O + hydrogen atom, [H] | 432 |
| C-C | vinyl radical, [CH]=C + C[CH]OS(C)(=O)=O | 414 |
| C-H | C=C[C](C)OS(C)(=O)=O + hydrogen atom, [H] | 350 |
| O-S | C=CC(C)[O] + C[S](=O)=O | 343 |
| C-S | C=CC(C)O[S](=O)=O + methyl radical, [CH3] | 322 |
| C-C | C=C[CH]OS(C)(=O)=O + methyl radical, [CH3] | 322 |
| C-O | C=C[CH]C + CS([O])(=O)=O | 309 |

COC(=O)N1CCC(C=O)CC1=O:

| bond | radicals formed | enthalpy of homolysis (kJ/mol) |
| --- | --- | --- |
| C-H | [CH2]OC(=O)N1CCC(C=O)CC1=O + hydrogen atom, [H] | 417 |
| C-H | COC(=O)N1C[CH]C(C=O)CC1=O + hydrogen atom, [H] | 414 |
| C-N | CO[C]=O + O=CC1CC[N]C(=O)C1 | 408 |
| C-O | methoxy radical, C[O] + O=[C]N1CCC(C=O)CC1=O | 403 |
| C-H | COC(=O)N1[CH]CC(C=O)CC1=O + hydrogen atom, [H] | 395 |
| C-H | COC(=O)N1CCC(C=O)[CH]C1=O + hydrogen atom, [H] | 393 |
| C-H | COC(=O)N1CCC([C]=O)CC1=O + hydrogen atom, [H] | 375 |
| C-H | COC(=O)N1CC[C](C=O)CC1=O + hydrogen atom, [H] | 360 |
| C-O | methyl radical, [CH3] + [O]C(=O)N1CCC(C=O)CC1=O | 346 |
| C-C | COC(=O)N1CC[CH]CC1=O + formyl radical, [CH]=O | 336 |

COc1ccc(CCCCl)cc1:

| bond | radicals formed | enthalpy of homolysis (kJ/mol) |
| --- | --- | --- |
| C-H | COc1[c]cc(CCCCl)cc1 + hydrogen atom, [H] | 471 |
| C-H | COc1c[c]c(CCCCl)cc1 + hydrogen atom, [H] | 470 |
| C-C | COc1cc[c]cc1 + [CH2]CCCl | 439 |
| C-O | methoxy radical, C[O] + ClCCCc1cc[c]cc1 | 426 |
| C-H | COc1ccc(C[CH]CCl)cc1 + hydrogen atom, [H] | 413 |
| C-H | COc1ccc(CC[CH]Cl)cc1 + hydrogen atom, [H] | 410 |
| C-H | [CH2]Oc1ccc(CCCCl)cc1 + hydrogen atom, [H] | 408 |
| C-C | [CH2]Cc1ccc(OC)cc1 + [CH2]Cl | 378 |
| C-H | COc1ccc([CH]CCCl)cc1 + hydrogen atom, [H] | 370 |
| C-Cl | [CH2]CCc1ccc(OC)cc1 + chlorine atom, [Cl] | 361 |
| C-C | [CH2]c1ccc(OC)cc1 + [CH2]CCl | 326 |
| C-O | methyl radical, [CH3] + [O]c1ccc(CCCCl)cc1 | 268 |

O=C1CC(CCO)N1:

| bond | radicals formed | enthalpy of homolysis (kJ/mol) |
| --- | --- | --- |
| N-H | O=C1CC(CCO)[N]1 + hydrogen atom, [H] | 455 |
| O-H | [O]CCC1CC(=O)N1 + hydrogen atom, [H] | 443 |
| C-H | O=C1[CH]C(CCO)N1 + hydrogen atom, [H] | 426 |
| C-H | O=C1CC([CH]CO)N1 + hydrogen atom, [H] | 423 |
| C-H | O=C1C[C](CCO)N1 + hydrogen atom, [H] | 404 |
| C-H | O=C1CC(C[CH]O)N1 + hydrogen atom, [H] | 399 |
| C-O | [CH2]CC1CC(=O)N1 + hydroxyl radical, [OH] | 398 |
| C-C | O=C1C[CH]N1 + [CH2]CO | 380 |
| C-C | [CH2]C1CC(=O)N1 + [CH2]O | 366 |